Conformers, calculated (isolated molecules, atoms numbered as in the SMILES, hydrogens last, machine-learned potential, ±0.4 kJ/mol)

**N[C@@H](F)CBr**

conformer  shape                                energy above the lowest (kJ/mol)
1          H6-N1-C2-F3 60°; N1-C2-C4-Br5 -57°   0.0
2          H6-N1-C2-F3 65°; N1-C2-C4-Br5 71°    4.8
3          H6-N1-C2-F3 64°; N1-C2-C4-Br5 176°   5.2
4          H6-N1-C2-F3 -149°; N1-C2-C4-Br5 70°  14.1
5          H6-N1-C2-F3 -116°; N1-C2-C4-Br5 68°  14.2

**CC(=O)[C@@H]1C[C@H](OCc2nccnn2)Cc2nnsc2N1**

conformer  shape                                                                                                      energy above the lowest (kJ/mol)
1          C1-C2-C4-C5 -47°; C5-C6-O7-C8 137°; C6-O7-C8-C9 61°; O7-C8-C9-N10 -90°                                     0.0
2          C1-C2-C4-C5 -63°; C5-C6-O7-C8 175°; C6-O7-C8-C9 95°; O7-C8-C9-N10 60°; hydrogen bond N21-H···O3 2.04 Å     0.6
3          C1-C2-C4-C5 -61°; C5-C6-O7-C8 169°; C6-O7-C8-C9 -66°; O7-C8-C9-N10 -78°; hydrogen bond N21-H···O3 2.04 Å   9.3
4          C1-C2-C4-C5 -70°; C5-C6-O7-C8 161°; C6-O7-C8-C9 -171°; O7-C8-C9-N10 -92°; hydrogen bond N21-H···O3 2.04 Å  13.8
5          C1-C2-C4-C5 -62°; C5-C6-O7-C8 -77°; C6-O7-C8-C9 167°; O7-C8-C9-N10 83°; hydrogen bond N21-H···O3 2.03 Å    14.2

**CC(=O)NCNC(=O)OCC(C)C**

conformer  shape                                                                                       energy above the lowest (kJ/mol)
1          C1-C2-N4-C5 175°; C2-N4-C5-N6 -71°; N4-C5-N6-C7 -67°; C5-N6-C7-O8 -12°; N6-C7-O9-C10 -179°  0.0
2          C1-C2-N4-C5 171°; C2-N4-C5-N6 -68°; N4-C5-N6-C7 -70°; C5-N6-C7-O8 -13°; N6-C7-O9-C10 176°   0.1
3          C1-C2-N4-C5 170°; C2-N4-C5-N6 -67°; N4-C5-N6-C7 -65°; C5-N6-C7-O8 -14°; N6-C7-O9-C10 -178°  0.1
4          C1-C2-N4-C5 -172°; C2-N4-C5-N6 70°; N4-C5-N6-C7 67°; C5-N6-C7-O8 13°; N6-C7-O9-C10 -177°    1.5
5          C1-C2-N4-C5 -174°; C2-N4-C5-N6 69°; N4-C5-N6-C7 66°; C5-N6-C7-O8 -165°; N6-C7-O9-C10 -179°  9.9

**CC(C)(C)CNCS**

conformer  shape                                                                       energy above the lowest (kJ/mol)
1          C1-C2-C5-N6 -58°; C2-C5-N6-C7 -171°; C5-N6-C7-S8 -65°; N6-C7-S8-H23 75°     0.0
2          C1-C2-C5-N6 -178°; C2-C5-N6-C7 -174°; C5-N6-C7-S8 -62°; N6-C7-S8-H23 -76°   1.7
3          C1-C2-C5-N6 58°; C2-C5-N6-C7 -111°; C5-N6-C7-S8 -71°; N6-C7-S8-H23 70°      6.3
4          C1-C2-C5-N6 -179°; C2-C5-N6-C7 -173°; C5-N6-C7-S8 -175°; N6-C7-S8-H23 -58°  6.8